Isomers (computed, isolated molecules, 298.15 K)

C12H18F3N3O2 (±0.3 kcal/mol)

isomer	relative enthalpy (kcal/mol)
CC[C@@]1(C(F)(F)F)CCC[C@@](Cc2nnon2)(OC)C1	0.0
CC[C@@]1(C(F)(F)F)CCC[C@](Cc2nnon2)(OC)C1	1.7

C10H11Br (±0.2 kcal/mol)

isomer	relative enthalpy (kcal/mol)
Cc1ccc(/C=C/CBr)cc1	0.0
Cc1ccc(/C=C\CBr)cc1	1.2

C9H12N4O3S (±0.7 kcal/mol)

isomer	relative enthalpy (kcal/mol)
NC(=O)[C@@H]1COS[C@]1(NO)Nc1ccncc1	0.0
O=[N+]([O-])C[C@@H]1CN[C@H]2c3snnc3OC[C@@H]2C1	42.6
O=[N+]([O-])c1[nH]nnc1O[C@@H]1CS[C@H]2CCC[C@H]21	50.0